Computed enthalpies of isomers (gas phase, 298.15 K)

**C16H21ClNO4PS (±0.3 kcal/mol)**

isomer: enthalpy above the lowest of these (kcal/mol)
C=C(c1c(OC)cccc1[C@](O)(Cl)[C@]1(SC)C[C@@H]1P(C)C)[N+](=O)[O-]: 0.0
C=C(c1c(OC)cccc1[C@](O)(Cl)[C@]1(SC)C[C@H]1P(C)C)[N+](=O)[O-]: 1.5
C=C(c1c(OC)cccc1[C@](O)(Cl)[C@@]1(SC)C[C@@H]1P(C)C)[N+](=O)[O-]: 2.9
C=C(c1c(OC)cccc1[C@](O)(Cl)[C@@]1(SC)C[C@H]1P(C)C)[N+](=O)[O-]: 3.4

**C10H10N4O2S2 (±0.3 kcal/mol)**

CS/C(=C/O)c1nnc(Sc2cocn2)nc1C: 0.0
CS/C(=C\O)c1nnc(Sc2cocn2)nc1C: 1.1

**C7H9BO3 (±0.2 kcal/mol)**

CC#CCC(=O)/C=C\B(O)O: 0.0
CC#CCC(=O)/C=C/B(O)O: 3.0

**C5H9ClO2S (±0.4 kcal/mol)**

O=C(O)CCSCCCl: 0.0
CSCC[C@H](Cl)C(=O)O: 1.9
CSC[C@H](Cl)OC(C)=O: 5.2
CS[C@H](CCl)OC(C)=O: 6.7
COCC(=S)OCCCl: 39.5
COCCOC(=S)CCl: 39.6

**C9H8F3NOS (±0.7 kcal/mol)**

O=C(CS)Nc1cccc(C(F)(F)F)c1: 0.0
C=C/C=C/c1cc(OC(F)(F)F)sc1N: 45.1

**C15H18O (±0.3 kcal/mol)**

COc1ccc(/C=C/C=C/C2CCC2)cc1: 0.0
COc1ccc(/C=C/C=C\C2CCC2)cc1: 1.2
COc1ccc(/C=C\C=C\C2CCC2)cc1: 2.4
COc1ccc(/C=C\C=C/C2CCC2)cc1: 3.8

**C10H15F2OP (±0.2 kcal/mol)**

C#C[C@]1(P(C)C)CCOC[C@H]1C(F)F: 0.0
C#C[C@]1(P(C)C)CCOC[C@@H]1C(F)F: 0.7

**C9H17N3O2 (±0.2 kcal/mol)**

N[C@H]1CNC[C@H]2C[C@@H]([N+](=O)[O-])CC[C@@H]21: 0.0
N[C@H]1CNC[C@H]2C[C@H]([N+](=O)[O-])CC[C@@H]21: 0.9
N[C@H]1CNC[C@H]2C[C@H]([N+](=O)[O-])CC[C@H]21: 3.6
N[C@H]1CNC[C@H]2C[C@@H]([N+](=O)[O-])CC[C@H]21: 4.0